**Acidities, calculated (isolated molecules, 298.15 K, from a machine-learned potential, ±3 kJ/mol)**

COC(=O)COC=CS(C)=O

ion formed	atom	deprotonation enthalpy (kJ/mol)
COC(=O)[CH-]OC=CS(C)=O	C	1489.6
[CH2-]S(=O)C=COCC(=O)OC	C	1551.7

COc1cccc(NC(=O)CSC)c1

ion formed	atom	deprotonation enthalpy (kJ/mol)
COc1cccc([N-]C(=O)CSC)c1	N	1445.4
COc1cccc(NC(=O)[CH-]SC)c1	C	1479.5

CCOC1(S)CNCC(S(N)(=O)=O)C1(Cc1nnsn1)C(=O)O

ion formed	atom	deprotonation enthalpy (kJ/mol)
CCOC1([S-])CNCC(S(N)(=O)=O)C1(Cc1nnsn1)C(=O)O	S	1337.9
CCOC1(S)CNCC(S(N)(=O)=O)C1(Cc1nnsn1)C(=O)[O-]	O	1339.1
CCOC1(S)CNCC(S([NH-])(=O)=O)C1(Cc1nnsn1)C(=O)O	N	1401.6
CCOC1(S)CNC[C-](S(N)(=O)=O)C1(Cc1nnsn1)C(=O)O	C	1469.7
CCOC1(S)C[N-]CC(S(N)(=O)=O)C1(Cc1nnsn1)C(=O)O	N	1520.6

C(#Cc1nnnn1C#Cc1cnc[nH]1)c1ccccc1

ion formed	atom	deprotonation enthalpy (kJ/mol)
C(#Cc1nnnn1C#Cc1cnc[n-]1)c1ccccc1	N	1354.8

CC(=O)Oc1c[nH]c2cc(C3CC3)ccc12

ion formed	atom	deprotonation enthalpy (kJ/mol)
CC(=O)Oc1c[n-]c2cc(C3CC3)ccc12	N	1438.0
[CH2-]C(=O)Oc1c[nH]c2cc(C3CC3)ccc12	C	1525.7

CC(=O)NC1CCC=CC1Br

ion formed	atom	deprotonation enthalpy (kJ/mol)
CC(=O)[N-]C1CCC=CC1Br	N	1470.2
[CH2-]C(=O)NC1CCC=CC1Br	C	1553.9

CC(=O)Oc1ccc2cccc(C3CC3)c2c1

ion formed	atom	deprotonation enthalpy (kJ/mol)
[CH2-]C(=O)Oc1ccc2cccc(C3CC3)c2c1	C	1504.1

C#CN1CCC(CC)CC1

ion formed	atom	deprotonation enthalpy (kJ/mol)
[C-]#CN1CCC(CC)CC1	C	1597.9